**Computed enthalpies of isomers (isolated molecules, 298.15 K)**

**C8H13N3O (±0.01 eV)**

isomer: ΔH relative to the lowest isomer listed (eV)
CN(C)C/C(=N/O)c1cc[nH]c1: 0.000
CN(C)C/C(=N\O)c1cc[nH]c1: 0.060

**C12H13ClOS (±0.011 eV)**

C[S@@](=O)C1=CCC[C@@H]1c1ccc(Cl)cc1: 0.000
C[S@@](=O)C1=CCC[C@H]1c1ccc(Cl)cc1: 0.015

**C10H20N2OS (±0.01 eV)**

NN[C@@H]1CSCCC[C@H]2CCOC[C@H]21: 0.000
NN[C@@H]1CSCCC[C@H]2CCOC[C@@H]21: 0.007
NN[C@@H]1CSCCC[C@@H]2CCOC[C@H]21: 0.055
NN[C@@H]1CSCCC[C@@H]2CCOC[C@@H]21: 0.114

**C11H18N4OS (±0.012 eV)**

C1CSC[C@@H]2[C@@H](C1)CC[C@H]2OCc1nnn[nH]1: 0.000
C1CSC[C@@H]2[C@@H](C1)CC[C@@H]2OCc1nnn[nH]1: 0.009
C1CSC[C@@H]2[C@H](C1)CC[C@@H]2OCc1nnn[nH]1: 0.021
C1CSC[C@@H]2[C@H](C1)CC[C@H]2OCc1nnn[nH]1: 0.038

**C4H8O2S2 (±0.008 eV)**

C[S@@](=O)/C=C/OCS: 0.000
C[S@@](=O)/C=C\OCS: 0.108

**C5H10O3 (±0.008 eV)**

CO[C@@H](O)C[C@H]1CO1: 0.000
CO[C@@H](O)C[C@@H]1CO1: 0.018

**C14H18O3S (±0.012 eV)**

C=C[C@@H](OC/C=C/[S@](C)=O)c1ccc(OC)cc1: 0.000
C=C[C@@H](OC/C=C/[S@@](C)=O)c1ccc(OC)cc1: 0.003
C=C[C@@H](OC/C=C\[S@](C)=O)c1ccc(OC)cc1: 0.031
C=C[C@@H](OC/C=C\[S@@](C)=O)c1ccc(OC)cc1: 0.119

**C15H24N2OS2 (±0.04 eV)**

CC(C)(C)[C@@H]1C[C@@H]2C[C@@H](O)C[C@H](Sc3ccn[nH]3)[C@H]2S1: 0.000
CN(C)[C@@]1(C[C@@H]2CCc3nscc3OC2)CCCSC1: 1.253